**Computed geometry (gas phase, Å, at the energy minimum)**

CC(=O)N1C[C@@H](C(=O)O)C[C@@]2(N)NCO[C@H]12, C9H15N3O4:

Rotational constants (GHz): 0.729, 0.458, 0.311

31
C9H15N3O4
C -0.729 1.539 1.860
O -1.111 0.611 -3.847
H 1.482 0.824 -0.143
H 0.036 0.261 3.419
C 2.410 -1.413 1.047
N 1.998 -1.690 -0.322
H -3.225 1.382 -3.532
H 2.221 -2.266 1.695
C 0.120 -0.752 -1.733
H -0.437 1.911 3.902
C -1.710 0.569 -2.804
H -1.964 1.652 -0.295
H 2.589 -1.171 -0.962
C 0.642 -1.130 -0.367
N -0.308 -1.995 0.303
O -1.654 2.330 1.818
O -2.968 1.034 -2.669
C 0.859 0.139 0.460
H 3.462 -1.139 1.089
C -1.175 0.028 -1.503
H 1.078 1.607 3.020
C -1.005 1.205 -0.526
N -0.390 0.798 0.741
H -0.124 -2.953 0.032
H 0.843 -0.129 -2.264
H -0.069 -1.634 -2.345
C 0.039 1.309 3.135
H -0.378 1.974 -0.996
H -0.207 -1.932 1.308
H -1.923 -0.642 -1.081
O 1.597 -0.323 1.561

CC(=O)N1C[C@@H](C(=O)O)C[C@]2(N)NCO[C@H]12, C9H15N3O4:

Rotational constants (GHz): 0.648, 0.493, 0.338

31
C9H15N3O4
H -2.735 1.873 1.613
C -2.528 0.732 -0.198
N -1.178 0.446 -0.178
N 1.353 -1.815 -1.237
C 0.999 -0.728 0.946
O 1.637 2.393 2.205
C -2.955 1.970 0.550
H 2.184 -1.258 -1.083
C 1.161 0.730 0.512
O -3.334 0.020 -0.766
H -0.691 -3.254 -0.369
N -0.280 -2.700 0.373
O 3.282 1.056 1.486
H -0.120 2.273 -0.271
H 0.417 -3.287 0.815
H -1.591 -1.293 -1.142
H 0.090 -2.179 -2.860
C -0.205 1.390 0.365
C 0.359 -1.528 -0.182
H 1.691 0.754 -0.442
H -0.530 1.719 1.349
H -4.024 2.086 0.412
H 1.445 -1.076 -3.219
H -2.439 2.856 0.184
O -0.091 -0.263 -2.130
C 2.008 1.499 1.492
H 0.350 -0.779 1.821
C 0.722 -1.377 -2.467
C -0.718 -0.679 -0.921
H 1.963 -1.167 1.207
H 3.759 1.585 2.138